# Bond lengths and angles (calculated, isolated molecules, atoms numbered as in the SMILES, hydrogens last)

## C=C/C=C(\C=O)P(C)C

bond,length (Å)
C1=C2,1.340
C2-C3,1.453
C3=C4,1.357
C4-C5,1.476
C5=O6,1.214
C4-P7,1.836
P7-C8,1.837
P7-C9,1.837

angle,value (degrees)
C1-C2-C3,121.0
C2-C3-C4,128.8
C3-C4-C5,120.3
C3-C4-P7,116.6
C5-C4-P7,123.1
C4-C5-O6,124.5
C4-P7-C8,101.5
C4-P7-C9,101.5
C8-P7-C9,99.9

## C=C/C=C(\C=O)S(C)(=O)=O

bond,length (Å)
C1=C2,1.341
C2-C3,1.447
C3=C4,1.350
C4-C5,1.483
C5=O6,1.211
C4-S7,1.767
S7-C8,1.767
S7=O9,1.432
S7=O10,1.434

angle,value (degrees)
C1-C2-C3,119.8
C2-C3-C4,126.9
C3-C4-C5,126.8
C3-C4-S7,117.4
C5-C4-S7,115.8
C4-C5-O6,124.1
C4-S7-C8,103.5
C4-S7-O9,108.7
C4-S7-O10,107.2
C8-S7-O9,107.8
C8-S7-O10,107.7
O9-S7-O10,120.7

## C=C/C=C(\C=O)c1ccc(C)cc1

bond,length (Å)
C1=C2,1.341
C2-C3,1.450
C3=C4,1.357
C4-C5,1.478
C5=O6,1.213
C4-C7,1.478
C7:C8,1.396
C8:C9,1.390
C9:C10,1.393
C10-C11,1.502
C10:C12,1.395
C12:C13,1.387
C13:C7,1.398

angle,value (degrees)
C1-C2-C3,121.4
C2-C3-C4,128.5
C3-C4-C5,120.4
C3-C4-C7,120.4
C5-C4-C7,119.1
C4-C5-O6,124.4
C4-C7-C8,120.1
C4-C7-C13,121.6
C8-C7-C13,118.3
C7-C8-C9,120.9
C8-C9-C10,120.9
C9-C10-C11,121.2
C9-C10-C12,118.0
C11-C10-C12,120.8

## C=C/C=C(/C=O)c1ccc(Cl)cc1

bond,length (Å)
C1=C2,1.340
C2-C3,1.448
C3=C4,1.353
C4-C5,1.478
C5=O6,1.210
C4-C7,1.475
C7:C8,1.397
C8:C9,1.388
C9:C10,1.389
C10-Cl11,1.731
C10:C12,1.388
C12:C13,1.389
C13:C7,1.396

angle,value (degrees)
C1-C2-C3,122.1
C2-C3-C4,126.9
C3-C4-C5,115.9
C3-C4-C7,124.9
C5-C4-C7,119.2
C4-C5-O6,125.2
C4-C7-C8,120.6
C4-C7-C13,120.6
C8-C7-C13,118.7
C7-C8-C9,120.8
C8-C9-C10,119.3
C9-C10-Cl11,119.5
C9-C10-C12,121.1
Cl11-C10-C12,119.4

## C=C/C=C(/C=O)c1ccc(F)cc1

bond,length (Å)
C1=C2,1.340
C2-C3,1.448
C3=C4,1.353
C4-C5,1.478
C5=O6,1.210
C4-C7,1.475
C7:C8,1.398
C8:C9,1.388
C9:C10,1.383
C10-F11,1.342
C10:C12,1.382
C12:C13,1.390
C13:C7,1.397

angle,value (degrees)
C1-C2-C3,122.2
C2-C3-C4,126.8
C3-C4-C5,115.8
C3-C4-C7,124.9
C5-C4-C7,119.3
C4-C5-O6,125.2
C4-C7-C8,120.6
C4-C7-C13,120.6
C8-C7-C13,118.8
C7-C8-C9,120.8
C8-C9-C10,118.6
C9-C10-F11,118.9
C9-C10-C12,122.3
F11-C10-C12,118.8

## C=C/C=C(\C=O)c1ccc(F)cc1

bond,length (Å)
C1=C2,1.341
C2-C3,1.450
C3=C4,1.357
C4-C5,1.478
C5=O6,1.212
C4-C7,1.478
C7:C8,1.397
C8:C9,1.389
C9:C10,1.382
C10-F11,1.343
C10:C12,1.383
C12:C13,1.388
C13:C7,1.398

angle,value (degrees)
C1-C2-C3,121.3
C2-C3-C4,128.4
C3-C4-C5,120.5
C3-C4-C7,120.5
C5-C4-C7,119.0
C4-C5-O6,124.3
C4-C7-C8,120.0
C4-C7-C13,121.4
C8-C7-C13,118.6
C7-C8-C9,121.2
C8-C9-C10,118.3
C9-C10-F11,118.9
C9-C10-C12,122.2
F11-C10-C12,118.9